# Proton affinities (calculated, gas phase, 298.15 K, ±2 kJ/mol)

## O=C1CCC(C2CO2)N1

ion formed            atom  proton affinity (kJ/mol)
[OH+]=C1CCC(C2CO2)N1  O     893
O=C1CCC(C2C[OH+]2)N1  O     805

## COC(=O)c1cc2cccc(C3CC3)c2[nH]1

ion formed                          atom  proton affinity (kJ/mol)
COC(=[OH+])c1cc2cccc(C3CC3)c2[nH]1  O     868
C[OH+]C(=O)c1cc2cccc(C3CC3)c2[nH]1  O     773

## CCc1cccnc1P(=O)(O)O

ion formed               atom  proton affinity (kJ/mol)
CCc1ccc[nH+]c1P(=O)(O)O  N     941
CCc1cccnc1P(O)(O)=[OH+]  O     893

## Nc1ccc2cccc(S)c2c1

ion formed               atom  proton affinity (kJ/mol)
[NH3+]c1ccc2cccc(S)c2c1  N     886
Nc1ccc2cccc([SH2+])c2c1  S     827

## O=[N+]([O-])C1CCCc2c(ccc3ccnnc23)C1

ion formed                               atom  proton affinity (kJ/mol)
O=[N+]([O-])C1CCCc2c(ccc3cc[nH+]nc23)C1  N     953
O=[N+]([O-])C1CCCc2c(ccc3ccn[nH+]c23)C1  N     947

## COC(=O)CN=CCOC(C)=O

ion formed               atom  proton affinity (kJ/mol)
COC(=O)C[NH+]=CCOC(C)=O  N     946
COC(=[OH+])CN=CCOC(C)=O  O     897
C[OH+]C(=O)CN=CCOC(C)=O  O     844

## CS(=O)(=O)c1cnccc1C1CC1

ion formed                   atom  proton affinity (kJ/mol)
CS(=O)(=O)c1c[nH+]ccc1C1CC1  N     931
CS(=O)(=[OH+])c1cnccc1C1CC1  O     817

## CNc1ccc(C(C)(C)C[N+](=O)[O-])cc1N

ion formed                              atom  proton affinity (kJ/mol)
C[NH2+]c1ccc(C(C)(C)C[N+](=O)[O-])cc1N  N     934
CNc1ccc(C(C)(C)C[N+](=O)[O-])cc1[NH3+]  N     913